# Bond lengths and angles of CS[C@H](N)C(=O)OCC#N (calculated, gas phase, atoms numbered as in the SMILES, hydrogens last)

bond: length (Å)
- C1-S2: 1.804
- S2-C3: 1.838
- C3-N4: 1.437
- C3-C5: 1.505
- C5=O6: 1.201
- C5-O7: 1.354
- O7-C8: 1.423
- C8-C9: 1.468
- C9#N10: 1.155
- C1-H11: 1.087
- C1-H12: 1.088
- C1-H13: 1.087
- C3-H14: 1.088
- N4-H15: 1.011
- N4-H16: 1.011
- C8-H17: 1.085
- C8-H18: 1.087

angle: value (degrees)
- C1-S2-C3: 100.7
- S2-C3-N4: 112.3
- S2-C3-C5: 106.7
- N4-C3-C5: 112.0
- C3-C5-O6: 124.8
- C3-C5-O7: 111.9
- O6-C5-O7: 123.2
- C5-O7-C8: 114.0
- O7-C8-C9: 111.1
- C8-C9-N10: 179.1